Reaction enthalpies from bond strengths (calculated, gas phase, 298.15 K, bond dissociation enthalpies in kJ/mol, from a machine-learned potential, ±1.9 kJ/mol)

Clc1csc(Cl)n1 + hydrogen fluoride (F) → Fc1nc(Cl)cs1 + hydrogen chloride (Cl)
Broken: C-Cl in Clc1csc(Cl)n1 391, F-H in hydrogen fluoride (F) 570
Formed: C-F in Fc1nc(Cl)cs1 515, Cl-H in hydrogen chloride (Cl) 431
ΔH = 961 - 946 = 15 kJ/mol

N#CC1CCN(Br)C1 + hydrogen ([H][H]) → hydrogen bromide (Br) + N#CC1CCNC1
Broken: Br-N in N#CC1CCN(Br)C1 187, H-H in hydrogen ([H][H]) 435
Formed: Br-H in hydrogen bromide (Br) 365, N-H in N#CC1CCNC1 386
ΔH = 622 - 751 = -129 kJ/mol

N#CCCC(=O)CO + water (O) → N#CCCC(=O)O + methanol (CO)
Broken: C-C in N#CCCC(=O)CO 347, O-H in water (O) 496
Formed: C-O in N#CCCC(=O)O 461, C-H in methanol (CO) 402
ΔH = 843 - 863 = -20 kJ/mol

NC1CC(=O)N1 + hydrogen chloride (Cl) → NC1(Cl)CC(=O)N1 + hydrogen ([H][H])
Broken: C-H in NC1CC(=O)N1 403, Cl-H in hydrogen chloride (Cl) 431
Formed: C-Cl in NC1(Cl)CC(=O)N1 346, H-H in hydrogen ([H][H]) 435
ΔH = 834 - 781 = 53 kJ/mol

C=CC1=CC1 + hydrogen ([H][H]) → ethylene (C=C) + C1=CC1
Broken: C-C in C=CC1=CC1 485, H-H in hydrogen ([H][H]) 435
Formed: C-H in ethylene (C=C) 462, C-H in C1=CC1 456
ΔH = 920 - 918 = 2 kJ/mol

C[SiH2]C=O + hydrogen chloride (Cl) → O=C[SiH2]CCl + hydrogen ([H][H])
Broken: C-H in C[SiH2]C=O 425, Cl-H in hydrogen chloride (Cl) 431
Formed: C-Cl in O=C[SiH2]CCl 333, H-H in hydrogen ([H][H]) 435
ΔH = 856 - 768 = 88 kJ/mol